Molecules relaxed and distorted, calculated positions (Å). Atoms in the order of the SMILES, hydrogens last

C/N=C(/C#N)CCl

Relaxed:
atom x y z
C1 0.140 -1.538 -0.917
N2 -0.648 -0.325 -0.954
C3 -0.486 0.568 -0.064
C4 -1.279 1.776 -0.187
N5 -1.882 2.763 -0.219
C6 0.447 0.541 1.123
Cl7 2.092 1.011 0.623
H8 0.655 -1.618 -1.873
H9 -0.547 -2.380 -0.850
H10 0.878 -1.597 -0.117
H11 0.507 -0.451 1.558
H12 0.123 1.251 1.877

1.155 eV higher:
atom x y z
C1 0.140 -1.538 -0.917
N2 -0.630 -0.218 -0.848
C3 -0.486 0.568 -0.064
C4 -1.279 1.776 -0.187
N5 -1.882 2.763 -0.219
C6 0.447 0.541 1.123
Cl7 2.092 1.011 0.623
H8 0.655 -1.618 -1.873
H9 -0.547 -2.380 -0.850
H10 0.878 -1.597 -0.117
H11 0.507 -0.451 1.558
H12 0.123 1.251 1.877

NCC(=O)COc1ccccc1

1.386 eV higher:
atom x y z
N1 0.284 0.013 3.533
C2 -0.445 -0.152 2.319
C3 -0.348 -1.409 1.578
O4 0.364 -2.375 2.008
C5 -1.188 -1.683 0.337
O6 -1.516 -0.436 -0.332
C7 -0.566 0.113 -1.143
C8 0.839 -0.280 -1.156
C9 1.698 0.440 -1.803
C10 1.320 1.592 -2.558
C11 -0.037 2.034 -2.411
C12 -0.974 1.271 -1.770
H13 1.203 -0.109 3.317
H14 0.055 -0.785 4.167
H15 -0.122 0.624 1.510
H16 -1.519 0.058 2.374
H17 -2.098 -2.126 0.632
H18 -0.684 -2.387 -0.323
H19 1.117 -1.141 -0.629
H20 2.663 0.120 -1.938
H21 2.012 2.135 -2.996
H22 -0.288 2.888 -2.946
H23 -1.969 1.636 -1.576

Relaxed:
atom x y z
N1 0.296 -0.003 3.495
C2 -0.455 -0.122 2.266
C3 -0.333 -1.461 1.563
O4 0.354 -2.361 1.988
C5 -1.178 -1.683 0.315
O6 -1.532 -0.493 -0.357
C7 -0.542 0.140 -1.058
C8 0.779 -0.294 -1.115
C9 1.704 0.444 -1.855
C10 1.324 1.594 -2.528
C11 -0.002 2.017 -2.460
C12 -0.933 1.298 -1.730
H13 1.284 -0.086 3.298
H14 0.079 -0.784 4.101
H15 -0.150 0.659 1.568
H16 -1.516 0.056 2.452
H17 -2.120 -2.127 0.636
H18 -0.670 -2.391 -0.340
H19 1.106 -1.185 -0.600
H20 2.730 0.105 -1.896
H21 2.048 2.158 -3.097
H22 -0.312 2.912 -2.981
H23 -1.966 1.609 -1.666